## Electron affinities of radicals (computed, gas phase, 298.15 K, ±1.9 kJ/mol)

radical: anion, electron affinity (kJ/mol)
C[N]c1nn(C)cc1C: C[N-]c1nn(C)cc1C, 117.9
C[N]c1ncoc1SC: C[N-]c1ncoc1SC, 153.7
C[N]c1nn[nH]n1: C[N-]c1nn[nH]n1, 191.9
C[N]c1ncon1: C[N-]c1ncon1, 210.9
C[N]c1nnc(F)o1: C[N-]c1nnc(F)o1, 240.0
CNC1=N[N]N=N1: CNc1nn[n-]n1, 299.2